## Computed electron affinities of radicals (gas phase, 298.15 K, ±0.02 eV)

radical: anion; electron affinity (eV)
O=C(O)[CH]c1c[nH]c2ccccc12: O=C(O)[CH-]c1c[nH]c2ccccc12; 1.513
O=C(O)CC1=C[N]c2ccccc21: O=C(O)Cc1c[n-]c2ccccc12; 2.894
O=C(O)C1=C[N]c2ccccc21: O=C(O)c1c[n-]c2ccccc12; 3.137
[O]C(=O)Cc1c[nH]c2ccccc12: O=C([O-])Cc1c[nH]c2ccccc12; 3.444
[O]C(=O)c1c[nH]c2ccccc12: O=C([O-])c1c[nH]c2ccccc12; 3.460
O=[N+]([O-])C1=C[N]c2ccccc21: O=[N+]([O-])c1c[n-]c2ccccc12; 3.529